Acidities, computed (isolated molecules, 298.15 K, machine-learned potential, ±1.8 kJ/mol)

NCC=O

{"ion_formed": "N[CH-]C=O", "atom": "C", "deprotonation_enthalpy_kj_per_mol": 1522}
{"ion_formed": "[NH-]CC=O", "atom": "N", "deprotonation_enthalpy_kj_per_mol": 1605}

O=C(O)C(CO)CO

{"ion_formed": "O=C([O-])C(CO)CO", "atom": "O", "deprotonation_enthalpy_kj_per_mol": 1390}
{"ion_formed": "O=C(O)[C-](CO)CO", "atom": "C", "deprotonation_enthalpy_kj_per_mol": 1487}